# Calculated conformers of C=Cc1cnsc1NO[C@@](O)(OC)OCO (gas phase, atoms numbered as in the SMILES, hydrogens last, ±0.4 kJ/mol)

{"conformer": "1", "shape": "C1-C2-C3-C4 161°; S6-C7-N8-O9 24°; C7-N8-O9-C10 -140°; N8-O9-C10-O11 54°; O9-C10-O11-H22 -51°; hydrogen bond O16-H···O12 2.18 Å", "energy_above_the_lowest_kj_per_mol": 0.0}
{"conformer": "2", "shape": "C1-C2-C3-C4 -16°; S6-C7-N8-O9 19°; C7-N8-O9-C10 -144°; N8-O9-C10-O11 58°; O9-C10-O11-H22 -62°; hydrogen bond N8-H···O16 2.28 Å", "energy_above_the_lowest_kj_per_mol": 5.0}
{"conformer": "3", "shape": "C1-C2-C3-C4 161°; S6-C7-N8-O9 24°; C7-N8-O9-C10 -146°; N8-O9-C10-O11 56°; O9-C10-O11-H22 -47°; hydrogen bond O16-H···O11 2.28 Å", "energy_above_the_lowest_kj_per_mol": 5.1}
{"conformer": "4", "shape": "C1-C2-C3-C4 16°; S6-C7-N8-O9 -14°; C7-N8-O9-C10 126°; N8-O9-C10-O11 -54°; O9-C10-O11-H22 75°; hydrogen bond O16-H···O11 2.19 Å", "energy_above_the_lowest_kj_per_mol": 10.4}
{"conformer": "5", "shape": "C1-C2-C3-C4 -176°; S6-C7-N8-O9 -120°; C7-N8-O9-C10 76°; N8-O9-C10-O11 51°; O9-C10-O11-H22 -153°; hydrogen bond O16-H···O12 2.19 Å", "energy_above_the_lowest_kj_per_mol": 11.8}